## Computed enthalpies of isomers (gas phase, 298.15 K)

### C17H16N4OS (±0.04 eV)

isomer	enthalpy above the lowest of these (eV)
O=C(Nc1cnc2c(c1)CCCC2)Nc1ccc2ncsc2c1	0.367
CSc1ccc(NC(=O)Nc2cc3ccccc3c(N)n2)cc1	0.000

### C8H15PS (±0.009 eV)

isomer	enthalpy above the lowest of these (eV)
CP(C)[C@@H]1CCC=C[C@H]1S	0.031
CP(C)[C@@H]1CCC=C[C@@H]1S	0.000

### C7H14S (±0.016 eV)

isomer	enthalpy above the lowest of these (eV)
C[C@@H](CS)CC1CC1	0.305
CS/C=C\CC(C)C	0.000

### C9H20N2Si (±0.02 eV)

isomer	enthalpy above the lowest of these (eV)
C=C[C@@H](N/C=C\CN)[Si](C)(C)C	1.712
CC(C)C[C@@](N)(C#N)[Si](C)(C)C	0.418
C[Si](C)(C)N1CC[C@@H]2NCC[C@@H]21	0.000

### C8H7FN2 (±0.02 eV)

isomer	enthalpy above the lowest of these (eV)
[N-]=[N+]=CCc1ccc(F)cc1	2.181
Nc1c[nH]c2cc(F)ccc12	0.368
Nc1cc2cccc(F)c2[nH]1	0.228
FCc1cccc2[nH]cnc12	0.128
Cc1ccc2nc(F)[nH]c2c1	0.000

### C9H11BO3 (±0.01 eV)

isomer	enthalpy above the lowest of these (eV)
OC/C=C\c1cccc(B(O)O)c1	0.096
OC/C=C/c1cccc(B(O)O)c1	0.000

### C6H5FO2 (±0.008 eV)

isomer	enthalpy above the lowest of these (eV)
C#C[C@@H](O)/C=C\C(=O)F	0.079
C#C[C@@H](O)/C=C/C(=O)F	0.000

### C11H11N3 (±0.03 eV)

isomer	enthalpy above the lowest of these (eV)
c1ccc(CNc2ccnnc2)cc1	1.595
Cc1ccccc1Cc1cnncn1	1.459
c1cc2ccc3c(c2nn1)CNCC3	1.321
CN(c1ccncc1)c1ccccn1	0.794
c1ccc(CCc2ncncn2)cc1	0.372
c1ncc2ccc3c(c2n1)CCCN3	0.000